Bonds broken and formed (calculated, gas phase, 298.15 K, bond dissociation enthalpies in kcal/mol, ±0.5 kcal/mol):

CN(C)CC(O)CC[N+](=O)[O-] + F → CN(C)CC(O)CCF + O=[NH+][O-]; broken C-N in CN(C)CC(O)CC[N+](=O)[O-] 63.1, F-H in F 136.3; formed C-F in CN(C)CC(O)CCF 113.6, N-H in O=[NH+][O-] 70.4; ΔH 199.4 - 184.0 = 15.4 kcal/mol